# Conformers, computed (gas phase, atoms numbered as in the SMILES, hydrogens last, machine-learned potential, ±0.1 kcal/mol)

## C#C[C@@H]1[C@H](F)O[C@H](C#COCCOC(F)(F)F)N1C#N

| conformer | shape | energy above the lowest (kcal/mol) |
| --- | --- | --- |
| 1 | C9-O10-C11-C12 60°; O10-C11-C12-O13 66°; C11-C12-O13-C14 -169°; C12-O13-C14-F15 -178° | 0.00 |
| 2 | C9-O10-C11-C12 -177°; O10-C11-C12-O13 72°; C11-C12-O13-C14 -175°; C12-O13-C14-F15 -58° | 1.15 |
| 3 | C9-O10-C11-C12 68°; O10-C11-C12-O13 179°; C11-C12-O13-C14 180°; C12-O13-C14-F15 -60° | 1.17 |
| 4 | C9-O10-C11-C12 68°; O10-C11-C12-O13 177°; C11-C12-O13-C14 107°; C12-O13-C14-F15 -57° | 1.22 |
| 5 | C9-O10-C11-C12 -175°; O10-C11-C12-O13 74°; C11-C12-O13-C14 -168°; C12-O13-C14-F15 64° | 1.68 |

## COC(=O)[C@@H]1CN[C@@](F)(S(N)(=O)=O)C1

| conformer | shape | energy above the lowest (kcal/mol) |
| --- | --- | --- |
| 1 | C1-O2-C3-O4 0°; O2-C3-C5-C6 -178°; N7-C8-S10-N11 -172°; C8-S10-N11-H22 -135° | 0.00 |
| 2 | C1-O2-C3-O4 0°; O2-C3-C5-C6 -69°; N7-C8-S10-N11 -169°; C8-S10-N11-H22 -138° | 0.03 |
| 3 | C1-O2-C3-O4 0°; O2-C3-C5-C6 -64°; N7-C8-S10-N11 -52°; C8-S10-N11-H22 116° | 0.09 |
| 4 | C1-O2-C3-O4 1°; O2-C3-C5-C6 -169°; N7-C8-S10-N11 -57°; C8-S10-N11-H22 57° | 0.12 |

## COC(=O)[C@@H]1CN[C@](F)(S(N)(=O)=O)C1

| conformer | shape | energy above the lowest (kcal/mol) |
| --- | --- | --- |
| 1 | C1-O2-C3-O4 0°; O2-C3-C5-C6 -62°; N7-C8-S10-N11 59°; C8-S10-N11-H22 -136° | 0.00 |
| 2 | C1-O2-C3-O4 0°; O2-C3-C5-C6 171°; N7-C8-S10-N11 173°; C8-S10-N11-H22 -96° | 0.05 |
| 3 | C1-O2-C3-O4 0°; O2-C3-C5-C6 169°; N7-C8-S10-N11 58°; C8-S10-N11-H22 -138° | 0.12 |
| 4 | C1-O2-C3-O4 0°; O2-C3-C5-C6 164°; N7-C8-S10-N11 58°; C8-S10-N11-H22 98° | 0.14 |
| 5 | C1-O2-C3-O4 -2°; O2-C3-C5-C6 -41°; N7-C8-S10-N11 176°; C8-S10-N11-H22 -107° | 0.50 |

## CCc1sc([N+](=O)[O-])c(O)c1[N+](=O)[O-]

| conformer | shape | energy above the lowest (kcal/mol) |
| --- | --- | --- |
| 1 | C1-C2-C3-S4 90°; S4-C5-N6-O7 -179°; C5-C9-O10-H20 0°; C9-C11-N12-O13 28°; hydrogen bond O10-H···O7 1.82 Å | 0.00 |
| 2 | C1-C2-C3-S4 -101°; S4-C5-N6-O7 -180°; C5-C9-O10-H20 -180°; C9-C11-N12-O13 0°; hydrogen bond O10-H···O13 1.77 Å | 0.59 |
| 3 | C1-C2-C3-S4 0°; S4-C5-N6-O7 0°; C5-C9-O10-H20 180°; C9-C11-N12-O13 0°; hydrogen bond O10-H···O13 1.78 Å | 0.64 |